Calculated bonds broken and formed (isolated molecules, 298.15 K, bond dissociation enthalpies in kJ/mol, from a machine-learned potential, ±2 kJ/mol)

CC(=O)NCNS(=O)(=O)c1cccc(F)c1 + ClCl → Cl + CC(=O)NCNS(=O)(=O)c1cc(F)ccc1Cl
Broken: H-C in CC(=O)NCNS(=O)(=O)c1cccc(F)c1 482.5, Cl-Cl in ClCl 242.0
Formed: H-Cl in Cl 431.1, C-Cl in CC(=O)NCNS(=O)(=O)c1cc(F)ccc1Cl 401.9
ΔH = 724.5 - 833.0 = -108.5 kJ/mol

CN(C)c1cc2cccc(Cl)c2[nH]1 + C → Cc1cccc2cc(N(C)C)[nH]c12 + Cl
Broken: C-Cl in CN(C)c1cc2cccc(Cl)c2[nH]1 414.3, C-H in C 438.0
Formed: C-C in Cc1cccc2cc(N(C)C)[nH]c12 437.2, Cl-H in Cl 431.1
ΔH = 852.3 - 868.3 = -16.0 kJ/mol

CS(=O)(=O)CC(=S)c1ccc([N+](=O)[O-])cc1 + OO → CS(=O)(=O)CC(O)=S + O=[N+]([O-])c1ccc(O)cc1
Broken: C-C in CS(=O)(=O)CC(=S)c1ccc([N+](=O)[O-])cc1 414.7, O-O in OO 209.5
Formed: C-O in CS(=O)(=O)CC(O)=S 432.4, C-O in O=[N+]([O-])c1ccc(O)cc1 472.2
ΔH = 624.2 - 904.6 = -280.4 kJ/mol

CC(C)c1cccc(CO)n1 + O → CC(C)O + OCc1ccccn1
Broken: C-C in CC(C)c1cccc(CO)n1 415.3, O-H in O 496.4
Formed: C-O in CC(C)O 398.9, C-H in OCc1ccccn1 453.7
ΔH = 911.7 - 852.6 = 59.1 kJ/mol

O=C(O)C(Br)C[SiH3] + CCl → CC(Br)C[SiH3] + O=C(O)Cl
Broken: C-C in O=C(O)C(Br)C[SiH3] 358.9, C-Cl in CCl 349.7
Formed: C-C in CC(Br)C[SiH3] 366.9, C-Cl in O=C(O)Cl 352.0
ΔH = 708.6 - 718.9 = -10.3 kJ/mol